Computed conformers (gas phase, atoms numbered as in the SMILES, hydrogens last, from a machine-learned potential, ±0.1 kcal/mol)

**C=CN[C@]1(OC(F)(F)F)CCS[C@@H](NC)C[C@@H]1OC**

conformer: shape | relative energy (kcal/mol)
- 1: C1-C2-N3-C4 155°; C2-N3-C4-O5 -53°; N3-C4-O5-C6 -70°; C4-O5-C6-F7 39°; S12-C13-N14-C15 -63° | 0.00
- 2: C1-C2-N3-C4 157°; C2-N3-C4-O5 -53°; N3-C4-O5-C6 -70°; C4-O5-C6-F7 -83°; S12-C13-N14-C15 -80° | 1.00
- 3: C1-C2-N3-C4 143°; C2-N3-C4-O5 73°; N3-C4-O5-C6 40°; C4-O5-C6-F7 166°; S12-C13-N14-C15 63° | 1.06
- 4: C1-C2-N3-C4 167°; C2-N3-C4-O5 -76°; N3-C4-O5-C6 47°; C4-O5-C6-F7 49°; S12-C13-N14-C15 61° | 3.48
- 5: C1-C2-N3-C4 -150°; C2-N3-C4-O5 59°; N3-C4-O5-C6 45°; C4-O5-C6-F7 -15°; S12-C13-N14-C15 -173° | 3.71

**C#CCC[C@](N)(O)N(C)C**

- 1: C2-C3-C4-C5 73°; C3-C4-C5-N6 -69°; C4-C5-N6-H16 70°; C4-C5-O7-H18 159°; C4-C5-N8-C9 177° | 0.00
- 2: C2-C3-C4-C5 176°; C3-C4-C5-N6 58°; C4-C5-N6-H16 -69°; C4-C5-O7-H18 -172°; C4-C5-N8-C9 59° | 0.44
- 3: C2-C3-C4-C5 179°; C3-C4-C5-N6 -180°; C4-C5-N6-H16 -47°; C4-C5-O7-H18 -81°; C4-C5-N8-C9 -52° | 0.52
- 4: C2-C3-C4-C5 -177°; C3-C4-C5-N6 -68°; C4-C5-N6-H16 -170°; C4-C5-O7-H18 66°; C4-C5-N8-C9 -180° | 1.88
- 5: C2-C3-C4-C5 -81°; C3-C4-C5-N6 -60°; C4-C5-N6-H16 76°; C4-C5-O7-H18 160°; C4-C5-N8-C9 180° | 2.53

**COC(=O)/N=C/C=C/OC(F)(F)F**

- 1: C1-O2-C3-O4 0°; O2-C3-N5-C6 -179°; N5-C6-C7-C8 -180°; C7-C8-O9-C10 180°; C8-O9-C10-F11 -60° | 0.00
- 2: C1-O2-C3-O4 0°; O2-C3-N5-C6 -180°; N5-C6-C7-C8 180°; C7-C8-O9-C10 0°; C8-O9-C10-F11 -61° | 1.04
- 3: C1-O2-C3-O4 -1°; O2-C3-N5-C6 -159°; N5-C6-C7-C8 -3°; C7-C8-O9-C10 178°; C8-O9-C10-F11 60° | 1.63
- 4: C1-O2-C3-O4 0°; O2-C3-N5-C6 180°; N5-C6-C7-C8 0°; C7-C8-O9-C10 0°; C8-O9-C10-F11 61° | 2.84

**COC(=O)/N=C\C=C\OC(F)(F)F**

- 1: C1-O2-C3-O4 1°; O2-C3-N5-C6 -115°; N5-C6-C7-C8 178°; C7-C8-O9-C10 -178°; C8-O9-C10-F11 60° | 0.00
- 2: C1-O2-C3-O4 0°; O2-C3-N5-C6 -117°; N5-C6-C7-C8 177°; C7-C8-O9-C10 2°; C8-O9-C10-F11 179° | 0.96
- 3: C1-O2-C3-O4 0°; O2-C3-N5-C6 -101°; N5-C6-C7-C8 -36°; C7-C8-O9-C10 -180°; C8-O9-C10-F11 -61° | 2.16
- 4: C1-O2-C3-O4 0°; O2-C3-N5-C6 -98°; N5-C6-C7-C8 -36°; C7-C8-O9-C10 -180°; C8-O9-C10-F11 -61° | 2.16

**NCOC(=O)/C=C/c1ccccc1**

- 1: H14-N1-C2-O3 -61°; N1-C2-O3-C4 180°; C2-O3-C4-O5 0°; O3-C4-C6-C7 -179°; C6-C7-C8-C9 -176° | 0.00
- 2: H14-N1-C2-O3 -61°; N1-C2-O3-C4 -178°; C2-O3-C4-O5 0°; O3-C4-C6-C7 3°; C6-C7-C8-C9 7° | 0.62
- 3: H14-N1-C2-O3 -119°; N1-C2-O3-C4 180°; C2-O3-C4-O5 -1°; O3-C4-C6-C7 -2°; C6-C7-C8-C9 173° | 3.84

**NCOC(=O)/C=C\c1ccccc1**

- 1: H14-N1-C2-O3 65°; N1-C2-O3-C4 -72°; C2-O3-C4-O5 0°; O3-C4-C6-C7 -172°; C6-C7-C8-C9 -10° | 0.00
- 2: H14-N1-C2-O3 56°; N1-C2-O3-C4 73°; C2-O3-C4-O5 4°; O3-C4-C6-C7 49°; C6-C7-C8-C9 -140° | 0.56
- 3: H14-N1-C2-O3 -61°; N1-C2-O3-C4 180°; C2-O3-C4-O5 0°; O3-C4-C6-C7 -174°; C6-C7-C8-C9 173° | 1.54
- 4: H14-N1-C2-O3 -60°; N1-C2-O3-C4 -180°; C2-O3-C4-O5 1°; O3-C4-C6-C7 -2°; C6-C7-C8-C9 96° | 2.88